Relaxed molecules, calculated positions (Å). Atoms in the order of the SMILES, hydrogens last

{"atoms": ["C", "O", "C", "C", "C", "C", "C", "C", "O", "C", "C", "O", "C", "C", "O", "C", "C", "H", "H", "H", "H", "H", "H", "H", "H", "H", "H", "H", "H", "H", "H", "H", "H"],
 "positions": [[-4.272, -2.91, -0.603], [-3.992, -1.535, -0.769], [-2.684, -1.19, -0.914], [-1.626, -2.092, -0.917], [-0.323, -1.62, -1.075], [-0.052, -0.266, -1.233], [1.364, 0.224, -1.367], [1.991, 0.685, -0.058], [1.257, 1.844, 0.384], [1.92, 2.703, 1.186], [1.04, 3.855, 1.565], [3.064, 2.554, 1.53], [1.928, -0.369, 1.012], [3.07, -0.624, 1.882], [2.782, -1.489, 0.773], [-1.131, 0.624, -1.231], [-2.43, 0.175, -1.074], [-5.35, -2.985, -0.497], [-3.951, -3.486, -1.471], [-3.791, -3.306, 0.293], [-1.793, -3.151, -0.802], [0.496, -2.328, -1.07], [1.996, -0.578, -1.751], [1.416, 1.052, -2.076], [3.031, 0.968, -0.221], [1.569, 4.5, 2.259], [0.121, 3.486, 2.015], [0.769, 4.414, 0.672], [0.932, -0.623, 1.354], [3.955, -0.011, 1.769], [2.908, -1.069, 2.854], [-0.946, 1.683, -1.349], [-3.265, 0.86, -1.073]]}

Bonds of each atom but hydrogen, with their lengths:
C1: O2 1.413, H18 1.086, H19 1.090, H20 1.091
O2: C1 1.413, C3 1.360
C3: O2 1.360, C4 1.390, C17 1.398
C4: C3 1.390, C5 1.395, H21 1.078
C5: C4 1.395, C6 1.390, H22 1.083
C6: C5 1.390, C7 1.504, C16 1.399
C7: C6 1.504, C8 1.523, H23 1.091, H24 1.091
C8: C7 1.523, O9 1.441, C13 1.503, H25 1.090
O9: C8 1.441, C10 1.349
C10: O9 1.349, C11 1.498, O12 1.204
C11: C10 1.498, H26 1.085, H27 1.088, H28 1.088
O12: C10 1.204
C13: C8 1.503, C14 1.458, O15 1.429, H29 1.083
C14: C13 1.458, O15 1.436, H30 1.082, H31 1.081
O15: C13 1.429, C14 1.436
C16: C6 1.399, C17 1.383, H32 1.081
C17: C3 1.398, C16 1.383, H33 1.080

Double bond: C10=O12
Aromatic bonds: C3:C4, C3:C17, C4:C5, C5:C6, C6:C16, C16:C17

SMILES: COc1ccc(C[C@@H](OC(C)=O)[C@@H]2CO2)cc1

---

{"atoms": ["C", "C", "C", "C", "O", "C", "O", "Si", "C", "C", "C", "C", "S", "C", "C", "H", "H", "H", "H", "H", "H", "H", "H", "H", "H", "H", "H"],
 "positions": [[1.421, 1.218, 2.499], [2.043, 0.208, 1.767], [1.826, 0.097, 0.403], [0.979, 0.996, -0.239], [0.833, 0.799, -1.59], [-0.083, 1.612, -2.271], [-1.408, 1.345, -1.914], [-2.047, -0.176, -1.947], [-1.453, -1.266, -0.585], [-0.637, -2.369, -0.725], [-0.305, -2.991, 0.504], [-0.87, -2.35, 1.573], [-1.795, -1.006, 1.078], [0.34, 2.0, 0.48], [0.577, 2.107, 1.849], [1.59, 1.305, 3.562], [2.697, -0.495, 2.26], [2.295, -0.681, -0.181], [0.084, 1.391, -3.324], [0.105, 2.666, -2.069], [-3.495, 0.051, -1.854], [-1.669, -0.844, -3.21], [-0.285, -2.712, -1.688], [0.32, -3.867, 0.596], [-0.783, -2.597, 2.617], [-0.356, 2.673, 0.004], [0.08, 2.887, 2.407]]}

Bonds of each atom but hydrogen, with their lengths:
C1: C2 1.394, C15 1.388, H16 1.080
C2: C1 1.394, C3 1.386, H17 1.079
C3: C2 1.386, C4 1.392, H18 1.080
C4: C3 1.392, O5 1.373, C14 1.390
O5: C4 1.373, C6 1.401
C6: O5 1.401, O7 1.398, H19 1.089, H20 1.090
O7: C6 1.398, Si8 1.650
Si8: O7 1.650, C9 1.843, H21 1.469, H22 1.478
C9: Si8 1.843, C10 1.379, S13 1.718
C10: C9 1.379, C11 1.417, H23 1.081
C11: C10 1.417, C12 1.369, H24 1.080
C12: C11 1.369, S13 1.705, H25 1.076
S13: C9 1.718, C12 1.705
C14: C4 1.390, C15 1.393, H26 1.079
C15: C1 1.388, C14 1.393, H27 1.080

Aromatic bonds: C1:C2, C1:C15, C2:C3, C3:C4, C4:C14, C9:C10, C9:S13, C10:C11, C11:C12, C12:S13, C14:C15

SMILES: c1ccc(OCO[SiH2]c2cccs2)cc1

---

{"atoms": ["C", "S", "C", "C", "C", "C", "O", "N", "C", "C", "O", "H", "H", "H", "H", "H", "H", "H", "H", "H", "H", "H"],
 "positions": [[-0.13, 1.556, 3.725], [-0.936, 1.617, 2.114], [0.476, 1.666, 1.087], [0.54, 1.092, -0.118], [-0.563, 0.265, -0.72], [-1.466, 1.171, -1.528], [-1.67, 1.028, -2.709], [-0.076, -0.783, -1.572], [0.434, -1.931, -1.047], [0.789, -3.001, -2.048], [0.588, -2.076, 0.152], [0.57, 2.383, 3.825], [-0.911, 1.661, 4.472], [0.382, 0.608, 3.86], [1.315, 2.238, 1.464], [1.426, 1.222, -0.727], [-1.158, -0.148, 0.104], [-1.91, 2.003, -0.96], [-0.325, -0.725, -2.546], [0.799, -2.635, -3.071], [0.061, -3.807, -1.965], [1.765, -3.403, -1.793]]}

Bonds of each atom but hydrogen, with their lengths:
C1: S2 1.802, H12 1.088, H13 1.086, H14 1.086
S2: C1 1.802, C3 1.747
C3: S2 1.747, C4 1.336, H15 1.083
C4: C3 1.336, C5 1.504, H16 1.083
C5: C4 1.504, C6 1.513, N8 1.436, H17 1.097
C6: C5 1.513, O7 1.207, H18 1.101
O7: C6 1.207
N8: C5 1.436, C9 1.361, H19 1.007
C9: N8 1.361, C10 1.508, O11 1.218
C10: C9 1.508, H20 1.087, H21 1.089, H22 1.086
O11: C9 1.218

Double bonds: C3=C4, C6=O7, C9=O11

SMILES: CS/C=C\[C@@H](C=O)NC(C)=O